Conformers, calculated (gas phase, atoms numbered as in the SMILES, hydrogens last, ±0.1 kcal/mol):

CO[C@@]12CCCC[C@H]1c1onc(C(=O)O)c1N2

| conformer | shape | ΔE (kcal/mol) |
| --- | --- | --- |
| 1 | C1-O2-C3-C4 61°; N11-C12-C13-O14 176°; C12-C13-O15-H30 1°; O2 on C3 axial; N17 on C3 equatorial; C9 on C8 equatorial; hydrogen bond O15-H···N11 2.14 Å | 0.00 |
| 2 | C1-O2-C3-C4 60°; N11-C12-C13-O14 175°; C12-C13-O15-H30 180°; O2 on C3 axial; N17 on C3 equatorial; C9 on C8 equatorial | 1.05 |
| 3 | C1-O2-C3-C4 -179°; N11-C12-C13-O14 -7°; C12-C13-O15-H30 180°; O2 on C3 axial; N17 on C3 equatorial; C9 on C8 equatorial | 2.27 |
| 4 | C1-O2-C3-C4 60°; N11-C12-C13-O14 -5°; C12-C13-O15-H30 179°; O2 on C3 axial; N17 on C3 equatorial; C9 on C8 equatorial | 2.51 |
| 5 | C1-O2-C3-C4 65°; N11-C12-C13-O14 -166°; C12-C13-O15-H30 -179°; O2 on C3 axial; N17 on C3 equatorial; C9 on C8 equatorial | 2.85 |

CN(C)[C@H]1C[C@H](/N=N/c2ccc(O)cc2F)C1

| conformer | shape | ΔE (kcal/mol) |
| --- | --- | --- |
| 1 | C1-N2-C4-C5 -169°; C5-C6-N7-N8 131°; N7-N8-C9-C10 2°; C11-C12-O13-H30 0° | 0.00 |
| 2 | C1-N2-C4-C5 174°; C5-C6-N7-N8 129°; N7-N8-C9-C10 -11°; C11-C12-O13-H30 1° | 0.81 |
| 3 | C1-N2-C4-C5 173°; C5-C6-N7-N8 132°; N7-N8-C9-C10 0°; C11-C12-O13-H30 179° | 0.82 |
| 4 | C1-N2-C4-C5 -49°; C5-C6-N7-N8 127°; N7-N8-C9-C10 -10°; C11-C12-O13-H30 -180° | 0.89 |

C#CCC(=C=O)CC(N)=O

| conformer | shape | ΔE (kcal/mol) |
| --- | --- | --- |
| 1 | C2-C3-C4-C5 113°; C3-C4-C7-C8 -71°; C4-C7-C8-N9 -26°; C7-C8-N9-H16 -173° | 0.00 |
| 2 | C2-C3-C4-C5 123°; C3-C4-C7-C8 -62°; C4-C7-C8-N9 171°; C7-C8-N9-H16 -10° | 0.20 |
| 3 | C2-C3-C4-C5 1°; C3-C4-C7-C8 65°; C4-C7-C8-N9 100°; C7-C8-N9-H16 -170° | 0.53 |
| 4 | C2-C3-C4-C5 119°; C3-C4-C7-C8 94°; C4-C7-C8-N9 -137°; C7-C8-N9-H16 23° | 1.91 |

CC[C@@H]1C[C@@H](/N=C/N(O)c2nnns2)N[C@H]1CN

| conformer | shape | ΔE (kcal/mol) |
| --- | --- | --- |
| 1 | C1-C2-C3-C4 -63°; C4-C5-N6-C7 -125°; N6-C7-N8-O9 2°; C7-N8-O9-H29 -2°; C7-N8-C10-N11 7°; hydrogen bond O9-H···N6 1.93 Å | 0.00 |
| 2 | C1-C2-C3-C4 -177°; C4-C5-N6-C7 -128°; N6-C7-N8-O9 4°; C7-N8-O9-H29 -3°; C7-N8-C10-N11 14°; hydrogen bond O9-H···N6 1.93 Å | 0.13 |
| 3 | C1-C2-C3-C4 -65°; C4-C5-N6-C7 -126°; N6-C7-N8-O9 6°; C7-N8-O9-H29 -2°; C7-N8-C10-N11 22°; hydrogen bond O9-H···N6 1.91 Å | 0.17 |
| 4 | C1-C2-C3-C4 -174°; C4-C5-N6-C7 -122°; N6-C7-N8-O9 180°; C7-N8-O9-H29 179°; C7-N8-C10-N11 -180°; hydrogen bond O9-H···N11 2.04 Å | 0.47 |
| 5 | C1-C2-C3-C4 -71°; C4-C5-N6-C7 -122°; N6-C7-N8-O9 2°; C7-N8-O9-H29 -1°; C7-N8-C10-N11 7°; hydrogen bond O9-H···N6 1.93 Å | 1.71 |

CC[C@@H]1C[C@@H](/N=C\N(O)c2nnns2)N[C@@H]1CN

| conformer | shape | ΔE (kcal/mol) |
| --- | --- | --- |
| 1 | C1-C2-C3-C4 -65°; C4-C5-N6-C7 173°; N6-C7-N8-O9 17°; C7-N8-O9-H29 -63°; C7-N8-C10-N11 8°; hydrogen bond O9-H···N15 1.76 Å | 0.00 |
| 2 | C1-C2-C3-C4 -177°; C4-C5-N6-C7 174°; N6-C7-N8-O9 11°; C7-N8-O9-H29 -53°; C7-N8-C10-N11 3°; hydrogen bond O9-H···N15 1.67 Å | 0.00 |
| 3 | C1-C2-C3-C4 -172°; C4-C5-N6-C7 174°; N6-C7-N8-O9 13°; C7-N8-O9-H29 -56°; C7-N8-C10-N11 5°; hydrogen bond O9-H···N15 1.69 Å | 1.00 |
| 4 | C1-C2-C3-C4 45°; C4-C5-N6-C7 175°; N6-C7-N8-O9 10°; C7-N8-O9-H29 -52°; C7-N8-C10-N11 2°; hydrogen bond O9-H···N15 1.67 Å | 4.27 |
| 5 | C1-C2-C3-C4 -65°; C4-C5-N6-C7 175°; N6-C7-N8-O9 11°; C7-N8-O9-H29 -57°; C7-N8-C10-N11 177°; hydrogen bond O9-H···N15 1.71 Å | 5.89 |

CC[C@@H]1C[C@@H](/N=C\N(O)c2nnns2)N[C@H]1CN

| conformer | shape | ΔE (kcal/mol) |
| --- | --- | --- |
| 1 | C1-C2-C3-C4 -72°; C4-C5-N6-C7 168°; N6-C7-N8-O9 12°; C7-N8-O9-H29 -53°; C7-N8-C10-N11 2°; hydrogen bond O9-H···N15 1.63 Å; hydrogen bond N15-H···N18 2.29 Å | 0.00 |
| 2 | C1-C2-C3-C4 52°; C4-C5-N6-C7 170°; N6-C7-N8-O9 10°; C7-N8-O9-H29 -51°; C7-N8-C10-N11 0°; hydrogen bond O9-H···N15 1.62 Å; hydrogen bond N15-H···N18 2.27 Å | 0.73 |
| 3 | C1-C2-C3-C4 -64°; C4-C5-N6-C7 145°; N6-C7-N8-O9 23°; C7-N8-O9-H29 -55°; C7-N8-C10-N11 10°; hydrogen bond O9-H···N15 1.59 Å | 0.87 |
| 4 | C1-C2-C3-C4 -64°; C4-C5-N6-C7 154°; N6-C7-N8-O9 17°; C7-N8-O9-H29 -53°; C7-N8-C10-N11 7°; hydrogen bond O9-H···N15 1.62 Å | 2.16 |
| 5 | C1-C2-C3-C4 53°; C4-C5-N6-C7 170°; N6-C7-N8-O9 12°; C7-N8-O9-H29 -54°; C7-N8-C10-N11 2°; hydrogen bond O9-H···N15 1.66 Å | 3.35 |